Distorted molecules, computed positions (Å) and forces (kcal/mol/Å, ±0.2). Atoms in the order of the SMILES, hydrogens last

O=C(NBr)NOC(F)(F)F:

Energy above the relaxed shape: 16.1 kcal/mol

| atom | x (Å) | y (Å) | z (Å) | Fx (kcal/mol/Å) | Fy (kcal/mol/Å) | Fz (kcal/mol/Å) |
| --- | --- | --- | --- | --- | --- | --- |
| O1 | -0.121 | -1.558 | 2.205 | -10.7 | 68.4 | -80.1 |
| C2 | -0.285 | -0.834 | 1.178 | -39.7 | -98.7 | 26.2 |
| N3 | -1.329 | -1.123 | 0.165 | 44.0 | 56.5 | 15.9 |
| Br4 | -2.715 | -2.220 | 0.635 | -1.3 | -1.2 | 6.3 |
| N5 | 0.666 | 0.107 | 0.781 | -39.9 | -52.6 | -42.7 |
| O6 | 0.106 | 1.041 | -0.104 | 14.7 | 15.1 | 7.0 |
| C7 | 0.896 | 1.146 | -1.216 | -6.0 | -47.9 | -35.2 |
| F8 | 0.347 | 2.063 | -1.957 | -10.5 | 9.5 | -8.3 |
| F9 | 2.138 | 1.456 | -1.005 | 14.8 | 4.5 | 16.8 |
| F10 | 0.918 | -0.043 | -1.934 | -5.9 | 34.2 | 24.3 |
| H11 | -1.651 | -0.276 | -0.376 | 11.3 | -33.5 | 22.7 |
| H12 | 1.016 | 0.463 | 1.600 | 29.2 | 45.8 | 47.0 |

CC(=O)O[C@H]1C[C@@H]1C=O:

Energy above the relaxed shape: 27.9 kcal/mol

| atom | x (Å) | y (Å) | z (Å) | Fx (kcal/mol/Å) | Fy (kcal/mol/Å) | Fz (kcal/mol/Å) |
| --- | --- | --- | --- | --- | --- | --- |
| C1 | 0.073 | -0.935 | 2.897 | -28.2 | 4.1 | -10.6 |
| C2 | 0.444 | -0.819 | 1.390 | -70.9 | -4.7 | 104.7 |
| O3 | 1.456 | -1.083 | 0.903 | 99.6 | -22.6 | -41.0 |
| O4 | -0.614 | -0.432 | 0.763 | -46.7 | 20.8 | -76.3 |
| C5 | -0.408 | -0.312 | -0.700 | -59.9 | 100.0 | 104.0 |
| C6 | -1.341 | 0.673 | -1.318 | 46.0 | -35.1 | -55.6 |
| C7 | 0.200 | 0.964 | -1.118 | -14.2 | 31.4 | 19.9 |
| C8 | 1.068 | 0.815 | -2.284 | 14.3 | 37.5 | -63.8 |
| O9 | 0.752 | 0.203 | -3.321 | 21.6 | 20.1 | 56.8 |
| H10 | -0.774 | -1.662 | 3.117 | 27.1 | 18.5 | -15.1 |
| H11 | 0.954 | -1.230 | 3.391 | 21.3 | -11.0 | 18.5 |
| H12 | -0.260 | 0.036 | 3.316 | 5.3 | -10.1 | -10.8 |
| H13 | -0.263 | -1.166 | -1.153 | 29.1 | -94.5 | -50.5 |
| H14 | -2.008 | 1.200 | -0.723 | -19.9 | 19.2 | 22.9 |
| H15 | -1.645 | 0.421 | -2.379 | 10.0 | 11.1 | 33.9 |
| H16 | 0.439 | 1.802 | -0.345 | -6.2 | -46.8 | -32.8 |
| H17 | 2.006 | 1.537 | -2.253 | -28.2 | -38.1 | -4.2 |

O=C(/C=C/[C@H](O)CF)C1CC1:

Energy above the relaxed shape: 19.9 kcal/mol

| atom | x (Å) | y (Å) | z (Å) | Fx (kcal/mol/Å) | Fy (kcal/mol/Å) | Fz (kcal/mol/Å) |
| --- | --- | --- | --- | --- | --- | --- |
| O1 | 2.516 | -0.425 | 0.929 | -1.8 | -16.7 | -11.7 |
| C2 | 1.513 | 0.041 | 0.417 | 28.2 | 73.6 | 60.1 |
| C3 | 0.666 | -0.681 | -0.457 | -16.1 | -84.9 | -44.2 |
| C4 | -0.619 | -0.415 | -0.763 | 34.6 | 26.2 | 20.5 |
| C5 | -1.444 | -1.298 | -1.591 | -20.4 | 15.8 | -9.5 |
| O6 | -2.284 | -0.383 | -2.364 | 30.9 | -16.0 | 20.1 |
| C7 | -2.307 | -2.159 | -0.671 | -47.2 | 52.4 | -32.6 |
| F8 | -3.168 | -2.881 | -1.506 | 4.3 | -0.5 | 11.6 |
| C9 | 1.188 | 1.537 | 0.844 | -25.0 | -87.0 | -47.8 |
| C10 | 1.436 | 1.888 | 2.262 | -8.8 | 0.8 | 35.5 |
| C11 | 2.355 | 2.342 | 1.158 | -14.6 | 52.1 | 12.3 |
| H12 | 1.092 | -1.725 | -0.817 | -15.2 | 52.7 | 15.4 |
| H13 | -1.059 | 0.509 | -0.365 | -2.6 | -11.9 | -8.2 |
| H14 | -0.791 | -1.932 | -2.242 | -16.3 | 8.7 | 8.8 |
| H15 | -2.941 | -0.932 | -2.757 | -19.1 | -11.9 | -13.0 |
| H16 | -2.934 | -1.542 | 0.038 | 13.7 | -10.5 | -22.4 |
| H17 | -1.721 | -2.779 | -0.107 | 32.9 | -45.2 | 28.2 |
| H18 | 0.315 | 1.889 | 0.292 | 9.7 | 14.2 | 9.8 |
| H19 | 1.855 | 1.112 | 2.952 | -13.0 | 16.0 | -21.5 |
| H20 | 0.671 | 2.555 | 2.722 | 24.0 | -9.3 | -10.1 |
| H21 | 2.303 | 3.380 | 0.852 | 1.1 | -0.4 | 2.9 |
| H22 | 3.323 | 1.939 | 1.159 | 20.8 | -18.3 | -4.3 |

C=C[C@H](N=C=O)C(C)C:

Energy above the relaxed shape: 23.4 kcal/mol

| atom | x (Å) | y (Å) | z (Å) | Fx (kcal/mol/Å) | Fy (kcal/mol/Å) | Fz (kcal/mol/Å) |
| --- | --- | --- | --- | --- | --- | --- |
| C1 | 2.070 | -1.778 | 0.255 | 7.7 | 6.5 | 0.0 |
| C2 | 1.566 | -0.619 | -0.157 | 52.1 | 71.1 | -6.7 |
| C3 | 0.128 | -0.415 | -0.532 | 3.9 | 9.3 | -2.5 |
| N4 | 0.032 | -0.044 | -1.937 | -1.6 | -1.6 | 1.3 |
| C5 | 0.595 | 0.751 | -2.643 | 2.4 | 2.6 | -1.7 |
| O6 | 1.062 | 1.480 | -3.434 | -1.2 | -1.8 | 1.7 |
| C7 | -0.568 | 0.631 | 0.348 | -0.6 | 0.4 | 0.9 |
| C8 | -0.523 | 0.207 | 1.811 | 0.8 | 0.0 | -0.2 |
| C9 | -2.009 | 0.853 | -0.094 | 0.2 | -0.1 | 0.2 |
| H10 | 1.450 | -2.661 | 0.337 | -1.3 | 1.1 | -0.8 |
| H11 | 3.113 | -1.875 | 0.520 | -0.6 | -0.5 | 0.0 |
| H12 | 2.392 | 0.521 | -0.266 | -62.7 | -85.4 | 7.9 |
| H13 | -0.405 | -1.363 | -0.427 | 1.6 | -0.8 | 0.7 |
| H14 | -0.013 | 1.568 | 0.232 | 0.1 | -0.5 | -0.2 |
| H15 | 0.497 | 0.107 | 2.178 | -0.2 | 0.1 | -0.3 |
| H16 | -1.040 | 0.938 | 2.430 | -0.1 | 0.0 | 0.1 |
| H17 | -1.022 | -0.756 | 1.942 | -0.3 | -0.1 | 0.2 |
| H18 | -2.069 | 1.178 | -1.130 | -0.1 | -0.1 | -0.3 |
| H19 | -2.582 | -0.071 | 0.007 | -0.1 | 0.0 | -0.1 |
| H20 | -2.482 | 1.609 | 0.532 | 0.0 | -0.2 | -0.1 |

Cc1ccc([C@H](O)[C@H](O)CCC#N)cc1:

Energy above the relaxed shape: 195.6 kcal/mol

| atom | x (Å) | y (Å) | z (Å) | Fx (kcal/mol/Å) | Fy (kcal/mol/Å) | Fz (kcal/mol/Å) |
| --- | --- | --- | --- | --- | --- | --- |
| C1 | 2.772 | -3.425 | -1.059 | 18.9 | 84.6 | 74.6 |
| C2 | 1.574 | -2.485 | -0.727 | 68.0 | 26.8 | -129.2 |
| C3 | 0.749 | -2.503 | 0.291 | 21.7 | -118.8 | 122.4 |
| C4 | -0.283 | -1.697 | 0.595 | -17.7 | 110.6 | -106.8 |
| C5 | -0.546 | -0.626 | -0.390 | 88.4 | -106.6 | -9.4 |
| C6 | -1.655 | 0.205 | -0.135 | -27.5 | 151.2 | -103.4 |
| O7 | -2.622 | 0.469 | -1.364 | 22.8 | -107.8 | -14.6 |
| C8 | -1.433 | 1.770 | 0.329 | 504.0 | -298.5 | -184.3 |
| O9 | -0.690 | 2.414 | -0.788 | -23.4 | -1.6 | 31.3 |
| C10 | -0.242 | 1.666 | 1.407 | -78.8 | 70.1 | -90.4 |
| C11 | -0.027 | 3.004 | 1.925 | 64.7 | 34.5 | -96.7 |
| C12 | -1.111 | 3.742 | 2.282 | -265.3 | 152.8 | 146.0 |
| N13 | -2.135 | 4.376 | 2.792 | 186.9 | -114.4 | -99.0 |
| C14 | 0.328 | -0.714 | -1.636 | -195.2 | 193.0 | 36.7 |
| C15 | 1.300 | -1.506 | -1.787 | 76.5 | -104.7 | 38.3 |
| H16 | 2.976 | -3.445 | -2.077 | -4.4 | -16.2 | -41.2 |
| H17 | 2.559 | -4.281 | -0.521 | 1.5 | -54.0 | 7.6 |
| H18 | 3.787 | -3.000 | -0.620 | -47.6 | -14.1 | -11.7 |
| H19 | 0.919 | -3.382 | 1.090 | -3.6 | 43.4 | -39.2 |
| H20 | -0.820 | -1.710 | 1.468 | -27.9 | -9.2 | 43.7 |
| H21 | -2.277 | -0.169 | 0.509 | -73.8 | -55.5 | 89.9 |
| H22 | -2.790 | -0.539 | -1.842 | 18.8 | 98.3 | 48.7 |
| H23 | -2.109 | 2.168 | 0.567 | -398.4 | 230.2 | 136.9 |
| H24 | -1.178 | 2.259 | -1.593 | -11.2 | -2.0 | -6.3 |
| H25 | 0.591 | 1.197 | 1.056 | 47.4 | -23.6 | -28.7 |
| H26 | -0.659 | 1.174 | 2.118 | -51.9 | -87.5 | 110.8 |
| H27 | 0.338 | 3.640 | 1.061 | 3.2 | -15.1 | 10.1 |
| H28 | 0.755 | 3.055 | 2.574 | 45.0 | 4.6 | 53.8 |
| H29 | -0.013 | 0.204 | -2.390 | 28.1 | -64.6 | 36.4 |
| H30 | 1.765 | -1.504 | -2.718 | 30.5 | -5.9 | -26.4 |

OB(O)CO/C=C\c1cccs1:

Energy above the relaxed shape: 106.3 kcal/mol

| atom | x (Å) | y (Å) | z (Å) | Fx (kcal/mol/Å) | Fy (kcal/mol/Å) | Fz (kcal/mol/Å) |
| --- | --- | --- | --- | --- | --- | --- |
| O1 | 2.293 | 1.768 | -0.513 | 372.5 | 104.8 | -255.8 |
| B2 | 2.998 | 0.678 | -1.066 | -10.7 | 17.9 | 6.8 |
| O3 | 4.313 | 0.771 | -1.579 | -65.0 | -15.4 | 20.3 |
| C4 | 2.166 | -0.709 | -1.139 | 84.9 | 20.3 | -50.3 |
| O5 | 0.907 | -0.628 | -0.630 | 122.7 | 213.1 | 17.7 |
| C6 | 0.257 | -1.616 | -0.569 | -229.6 | -155.3 | 36.8 |
| C7 | -1.093 | -1.479 | -0.081 | 95.3 | -138.3 | -51.6 |
| C8 | -1.592 | -0.405 | 0.569 | -119.7 | 15.9 | 56.3 |
| C9 | -2.888 | -0.393 | 1.154 | -69.9 | -70.8 | 12.9 |
| C10 | -3.373 | 0.866 | 1.721 | -9.6 | -59.5 | -36.2 |
| C11 | -2.386 | 1.764 | 1.433 | -83.7 | 42.9 | 63.0 |
| S12 | -1.107 | 1.121 | 0.765 | 141.5 | 55.9 | -49.6 |
| H13 | 1.700 | 1.521 | -0.076 | -338.3 | -131.4 | 237.8 |
| H14 | 4.583 | 1.659 | -1.405 | 13.4 | 20.0 | 0.1 |
| H15 | 2.837 | -1.477 | -0.699 | -19.6 | -1.9 | -3.6 |
| H16 | 2.091 | -0.859 | -2.248 | 3.7 | -10.2 | 15.6 |
| H17 | 0.662 | -2.474 | -1.039 | -3.1 | -29.1 | -4.0 |
| H18 | -1.663 | -2.472 | -0.008 | 17.7 | 40.9 | -4.5 |
| H19 | -3.567 | -1.445 | 1.142 | 44.7 | 70.8 | 1.3 |
| H20 | -4.425 | 1.062 | 2.087 | 39.1 | -6.7 | -7.0 |
| H21 | -2.461 | 2.752 | 1.825 | 13.5 | 16.0 | -6.0 |

C[S@](=O)[C@@H]1C=C1Cc1ccccc1:

Energy above the relaxed shape: 16.9 kcal/mol

| atom | x (Å) | y (Å) | z (Å) | Fx (kcal/mol/Å) | Fy (kcal/mol/Å) | Fz (kcal/mol/Å) |
| --- | --- | --- | --- | --- | --- | --- |
| C1 | -3.950 | 0.455 | 0.790 | -73.3 | 5.8 | -34.7 |
| S2 | -2.907 | -0.688 | -0.006 | 36.0 | -20.4 | 9.6 |
| O3 | -2.263 | -1.479 | 1.132 | -12.0 | 18.7 | -27.6 |
| C4 | -1.671 | 0.575 | -0.579 | -18.5 | -41.8 | 15.7 |
| C5 | -1.571 | 0.896 | -1.985 | -10.4 | 23.1 | -44.2 |
| C6 | -0.661 | 0.090 | -1.581 | 20.8 | -28.3 | 19.4 |
| C7 | 0.532 | -0.821 | -1.675 | 10.3 | 78.0 | 40.4 |
| C8 | 1.508 | -0.460 | -0.508 | -74.3 | -37.6 | -7.8 |
| C9 | 2.671 | 0.127 | -0.745 | 80.5 | 46.1 | -37.9 |
| C10 | 3.578 | 0.455 | 0.260 | 21.1 | 13.3 | 16.2 |
| C11 | 3.210 | 0.130 | 1.566 | 32.5 | 12.1 | 19.4 |
| C12 | 2.021 | -0.499 | 1.856 | -26.6 | -4.5 | -30.5 |
| C13 | 1.147 | -0.764 | 0.797 | -26.3 | -26.7 | 16.9 |
| H14 | -3.414 | 1.007 | 1.483 | 24.1 | 20.8 | 36.1 |
| H15 | -4.804 | -0.097 | 1.250 | 19.0 | 8.9 | -4.0 |
| H16 | -4.410 | 1.182 | 0.048 | 14.3 | -20.9 | 14.1 |
| H17 | -1.460 | 1.216 | 0.242 | 10.5 | 16.7 | 12.8 |
| H18 | -1.987 | 1.437 | -2.819 | -1.8 | 1.2 | 4.0 |
| H19 | 1.020 | -0.615 | -2.588 | 12.7 | -2.3 | -25.8 |
| H20 | 0.245 | -1.806 | -1.593 | -16.6 | -49.9 | 1.9 |
| H21 | 2.976 | 0.413 | -1.754 | -6.7 | -5.6 | 1.9 |
| H22 | 4.573 | 0.994 | 0.066 | -40.8 | -22.7 | 3.5 |
| H23 | 3.871 | 0.370 | 2.407 | -2.4 | -1.2 | -10.5 |
| H24 | 1.707 | -0.789 | 2.834 | 3.8 | 1.0 | 12.5 |
| H25 | 0.170 | -1.294 | 0.973 | 23.9 | 16.2 | -1.0 |

CC/C=C/CBr:

Energy above the relaxed shape: 5.4 kcal/mol

| atom | x (Å) | y (Å) | z (Å) | Fx (kcal/mol/Å) | Fy (kcal/mol/Å) | Fz (kcal/mol/Å) |
| --- | --- | --- | --- | --- | --- | --- |
| C1 | 1.419 | 1.826 | 0.268 | 0.4 | 0.1 | 0.0 |
| C2 | 0.187 | 1.348 | -0.496 | -0.5 | -0.1 | 0.5 |
| C3 | -0.433 | 0.146 | 0.143 | 1.7 | 3.5 | -2.0 |
| C4 | -0.591 | -1.035 | -0.454 | -9.9 | -6.4 | 22.8 |
| C5 | -1.234 | -2.184 | 0.297 | 31.3 | -25.7 | -126.9 |
| Br6 | 0.104 | -3.649 | 0.432 | -4.9 | 4.5 | 4.4 |
| H7 | 2.183 | 1.050 | 0.290 | 0.0 | 0.0 | -0.1 |
| H8 | 1.845 | 2.715 | -0.193 | 0.1 | 0.0 | 0.1 |
| H9 | 1.164 | 2.071 | 1.299 | 0.0 | 0.0 | 0.0 |
| H10 | -0.548 | 2.156 | -0.531 | 0.0 | 0.2 | -0.1 |
| H11 | 0.450 | 1.114 | -1.528 | 0.0 | 0.0 | -0.1 |
| H12 | -0.753 | 0.256 | 1.176 | 0.3 | 0.3 | -0.5 |
| H13 | -0.260 | -1.176 | -1.478 | -2.6 | -4.8 | 2.5 |
| H14 | -2.007 | -2.652 | -0.363 | 10.5 | 9.5 | 21.4 |
| H15 | -1.553 | -1.968 | 1.218 | -26.4 | 18.9 | 77.8 |